**Calculated bonds broken and formed (gas phase, 298.15 K, bond dissociation enthalpies in kJ/mol, ±2 kJ/mol)**

NCC(N)C[N+](=O)[O-] + ammonia, N → NCC(N)N + nitromethane, C[N+](=O)[O-]; broken C-C in NCC(N)C[N+](=O)[O-] 352, N-H in ammonia, N 449; formed C-N in NCC(N)N 343, C-H in nitromethane, C[N+](=O)[O-] 423; ΔH 801 - 766 = 35 kJ/mol

NCC(N)[N+](=O)[O-] + bromine, BrBr → NBr + NCC(Br)[N+](=O)[O-]; broken N-C in NCC(N)[N+](=O)[O-] 375, Br-Br in bromine, BrBr 192; formed N-Br in NBr 218, C-Br in NCC(Br)[N+](=O)[O-] 265; ΔH 567 - 483 = 84 kJ/mol